Conformers (calculated, gas phase, atoms numbered as in the SMILES, hydrogens last, ±0.1 kcal/mol)

C[C@H]1CC[C@H]([N+](=O)[O-])[C@@H](NO)CC1

conformer: shape | relative energy (kcal/mol)
1: C4-C5-N6-O7 -64°; C5-C9-N10-O11 72°; C9-N10-O11-H25 -124° | 0.00
2: C4-C5-N6-O7 -55°; C5-C9-N10-O11 70°; C9-N10-O11-H25 -116° | 0.47
3: C4-C5-N6-O7 -57°; C5-C9-N10-O11 -162°; C9-N10-O11-H25 -127° | 1.17
4: C4-C5-N6-O7 92°; C5-C9-N10-O11 -174°; C9-N10-O11-H25 -129°; hydrogen bond N10-H···O8 2.30 Å | 1.40
5: C4-C5-N6-O7 -83°; C5-C9-N10-O11 -56°; C9-N10-O11-H25 -120° | 2.01

C[C@H]1CC[C@@H](NO)[C@@H]([N+](=O)[O-])CC1

1: C4-C5-N6-O7 -173°; C5-N6-O7-H24 -112°; C5-C8-N9-O10 -94° | 0.00
2: C4-C5-N6-O7 -68°; C5-N6-O7-H24 126°; C5-C8-N9-O10 -132°; hydrogen bond N6-H···O11 2.26 Å | 0.07
3: C4-C5-N6-O7 -75°; C5-N6-O7-H24 128°; C5-C8-N9-O10 -111°; hydrogen bond N6-H···O11 2.15 Å | 0.87
4: C4-C5-N6-O7 -150°; C5-N6-O7-H24 -116°; C5-C8-N9-O10 -81° | 0.99

C[C@H]1CC[C@H](NO)c2[nH]cnc21

1: C4-C5-N6-O7 -178°; C5-N6-O7-H23 -123°; hydrogen bond N9-H···O7 2.26 Å | 0.00
2: C4-C5-N6-O7 59°; C5-N6-O7-H23 125° | 1.67
3: C4-C5-N6-O7 170°; C5-N6-O7-H23 139° | 1.76
4: C4-C5-N6-O7 -179°; C5-N6-O7-H23 -127° | 1.76
5: C4-C5-N6-O7 -50°; C5-N6-O7-H23 -119° | 2.27

C[C@H]1CC[C@H](NS(=O)(=O)c2ccc3c(c2)CCOC3)CN1

1: C4-C5-N6-S7 135°; C5-N6-S7-O8 174°; N6-S7-C10-C11 81°; C1 on C2 equatorial; N6 on C5 equatorial | 0.00
2: C4-C5-N6-S7 150°; C5-N6-S7-O8 30°; N6-S7-C10-C11 -68°; C1 on C2 equatorial; N6 on C5 equatorial | 0.50
3: C4-C5-N6-S7 88°; C5-N6-S7-O8 -30°; N6-S7-C10-C11 -110°; C1 on C2 equatorial; N6 on C5 equatorial | 0.62
4: C4-C5-N6-S7 138°; C5-N6-S7-O8 -164°; N6-S7-C10-C11 -115°; C1 on C2 equatorial; N6 on C5 equatorial | 1.07